Computed conformers (isolated molecules, atoms numbered as in the SMILES, hydrogens last, ±0.1 kcal/mol):

**CN(CCCO)C(=O)CCO**

conformer: shape, relative energy (kcal/mol)
1: C1-N2-C3-C4 76°; N2-C3-C4-C5 61°; C3-C4-C5-O6 59°; C4-C5-O6-H21 -77°; C1-N2-C7-O8 -173°; hydrogen bond O6-H···O8 1.93 Å; hydrogen bond O11-H···O8 2.09 Å, 0.00
2: C1-N2-C3-C4 -64°; N2-C3-C4-C5 -61°; C3-C4-C5-O6 -62°; C4-C5-O6-H21 -177°; C1-N2-C7-O8 1°; hydrogen bond O11-H···O8 2.04 Å, 3.13
3: C1-N2-C3-C4 -105°; N2-C3-C4-C5 58°; C3-C4-C5-O6 57°; C4-C5-O6-H21 170°; C1-N2-C7-O8 -176°; hydrogen bond O11-H···O8 2.06 Å, 3.52
4: C1-N2-C3-C4 -93°; N2-C3-C4-C5 179°; C3-C4-C5-O6 -62°; C4-C5-O6-H21 178°; C1-N2-C7-O8 176°; hydrogen bond O11-H···O8 2.03 Å, 4.03
5: C1-N2-C3-C4 -78°; N2-C3-C4-C5 180°; C3-C4-C5-O6 -62°; C4-C5-O6-H21 -179°; C1-N2-C7-O8 -3°; hydrogen bond O11-H···O8 2.06 Å, 4.56

**C=CCC=C=CCCC#N**

1: C1-C2-C3-C4 -118°; C2-C3-C4-C5 129°; C5-C6-C7-C8 12°; C6-C7-C8-C9 65°, 0.00
2: C1-C2-C3-C4 -112°; C2-C3-C4-C5 -113°; C5-C6-C7-C8 -95°; C6-C7-C8-C9 63°, 0.60
3: C1-C2-C3-C4 10°; C2-C3-C4-C5 -115°; C5-C6-C7-C8 -116°; C6-C7-C8-C9 -60°, 1.34
4: C1-C2-C3-C4 120°; C2-C3-C4-C5 -118°; C5-C6-C7-C8 0°; C6-C7-C8-C9 -180°, 1.37
5: C1-C2-C3-C4 -117°; C2-C3-C4-C5 -117°; C5-C6-C7-C8 -108°; C6-C7-C8-C9 65°, 1.74